**Computed geometry (isolated molecules, Å, at the energy minimum)**

CC(C)[C@@H]1CCC=C[C@H]1C(=O)O, C10H16O2

Rotational constants (GHz): 1.027, 0.873, 0.582

28
CC(C)[C@@H]1CCC=C[C@H]1C(=O)O
C -0.054 0.222 0.258
H -3.564 -1.836 -1.306
H 0.737 -3.181 2.065
H 0.970 -0.619 2.784
C -2.133 -0.987 -0.459
C 1.370 -0.036 0.743
H -0.245 -1.225 -1.349
H -0.193 3.570 -0.666
H -0.669 0.461 1.132
O -2.860 -0.229 0.126
C -0.297 -2.287 0.492
C -0.065 2.734 0.021
H -0.825 -3.199 0.243
H 1.857 1.503 -1.488
O -2.602 -1.921 -1.316
H 1.831 0.894 1.079
H -0.828 2.811 0.795
H 0.819 0.398 -2.388
C 0.842 1.350 -1.857
C -0.626 -1.064 -0.335
H -1.174 1.360 -1.153
H 0.634 2.136 -2.583
H 1.976 -0.415 -0.085
C 1.379 -1.060 1.869
H 2.402 -1.357 2.106
C 0.580 -2.273 1.497
C -0.172 1.405 -0.718
H 0.912 2.846 0.494

CN(C)NC(=S)Nc1ccc(N)cc1, C9H14N4S

Rotational constants (GHz): 1.237, 0.295, 0.255

28
CN(C)NC(=S)Nc1ccc(N)cc1
H 1.454 3.182 -2.288
C -1.541 0.137 2.879
C 0.414 1.329 -3.882
H -2.225 -0.760 5.206
H -0.351 0.587 -4.086
C -0.956 0.435 1.657
H -0.000 2.325 -4.025
H -1.962 -2.372 4.923
H -0.195 -2.693 0.626
H -0.875 1.466 1.338
N 0.847 1.197 -2.498
H 2.759 2.082 -2.782
S 2.096 -1.983 -0.623
H 2.150 2.053 -1.111
H -0.305 0.628 -0.855
C -0.464 -0.577 0.837
N 1.344 -0.104 -2.293
H -1.921 0.936 3.501
H 1.244 1.190 -4.586
C 1.865 2.184 -2.153
C -0.570 -1.901 1.254
C -1.633 -1.185 3.313
N 0.068 -0.205 -0.417
C -1.143 -2.194 2.483
H 2.268 -0.307 -2.658
N -2.263 -1.499 4.522
H -1.219 -3.227 2.798
C 1.115 -0.724 -1.081

CC(C)(C)[C@@H]1CCC(=O)[C@@H](C2CC2)C1, C13H22O

Rotational constants (GHz): 1.067, 0.454, 0.372

36
CC(C)(C)[C@@H]1CCC(=O)[C@@H](C2CC2)C1
C 1.825 -1.098 -1.803
C -2.131 1.109 0.403
H -1.825 -2.009 3.786
H 2.283 1.576 -1.408
C -1.190 1.176 -0.804
H 0.351 -2.916 2.900
C 0.284 -1.856 3.090
H 2.190 1.241 -3.132
H -1.139 -1.568 1.435
H -0.676 -1.128 -3.008
C -1.017 -1.313 3.619
H -0.546 -0.846 -0.610
H -0.756 2.178 -0.859
H 2.383 -1.238 -2.729
H -2.618 0.130 0.424
H 1.310 -2.034 -1.575
C -0.069 0.139 -0.699
C -0.604 -1.029 2.205
C 1.597 1.344 -2.222
H 0.597 -0.480 -4.044
H -0.973 -0.488 4.315
H 2.548 -0.906 -1.011
C -0.040 -0.259 -3.187
C 0.719 0.404 0.588
C -1.366 1.272 1.693
C 0.825 0.050 -1.962
H -2.906 1.872 0.362
H 1.518 -0.326 0.717
H -1.775 1.031 -1.711
H 0.927 2.193 -2.359
H 1.188 1.388 0.515
H 0.410 0.765 2.697
H -0.678 0.580 -3.460
C -0.156 0.373 1.849
H 1.197 -1.396 3.439
O -1.688 2.069 2.548

CC(C)(C)[C@@H]1CCC(=O)[C@H](C2CC2)C1, C13H22O

Rotational constants (GHz): 1.112, 0.428, 0.346

36
CC(C)(C)[C@@H]1CCC(=O)[C@H](C2CC2)C1
C -2.935 -0.936 1.443
H 3.002 0.075 -1.571
H -1.338 -1.154 -1.595
C 1.136 0.983 -0.883
H -0.893 0.184 2.928
C 0.620 -0.138 0.034
H 1.144 -0.055 0.985
C -0.767 -0.856 2.623
H -3.489 -1.226 0.552
H 0.854 1.940 -0.424
C -1.146 -2.556 0.846
H -1.538 0.824 -3.076
H -1.537 -3.240 1.600
H 4.226 2.201 -1.940
H -2.658 -0.134 -1.049
C -1.104 0.925 -2.084
C 3.489 1.506 0.045
H 0.904 -1.099 -0.406
H 2.802 3.136 -1.302
H 0.298 -1.082 2.612
C 2.627 0.945 -1.050
H -1.227 -1.487 3.385
H -3.183 0.101 1.678
C -1.574 -0.189 -1.141
H 2.987 1.945 0.897
H -0.078 -2.749 0.748
H -1.627 -2.801 -0.101
C 3.377 2.221 -1.276
C -0.898 -0.088 0.229
C -1.425 -1.112 1.265
H -1.141 0.903 0.638
H -1.401 1.892 -1.669
O 0.966 0.770 -3.271
H 4.417 1.006 0.275
C 0.400 0.902 -2.208
H -3.289 -1.559 2.265

O=S(=O)(C1CCOCC1)[C@@H]1CCCCC[C@@H]2CCC[C@@H]21, C16H28O3S

Rotational constants (GHz): 0.583, 0.200, 0.169

48
O=S(=O)(C1CCOCC1)[C@@H]1CCCCC[C@@H]2CCC[C@@H]21
C 2.367 -0.683 -1.474
O 1.898 0.763 1.687
C 2.219 1.026 -3.219
H 2.720 1.895 -2.788
H -2.599 -1.667 -1.411
C 1.287 0.372 -1.171
H -1.741 1.003 -3.949
H -2.036 -0.714 -3.822
H -0.195 -1.820 -1.307
H 1.794 1.227 -0.717
H 2.158 1.177 -4.296
H 0.215 -1.150 -3.101
H 0.957 0.227 4.253
C 0.840 0.858 -2.570
C -0.877 -0.691 4.987
H 4.043 -0.098 -2.774
H -0.404 0.833 0.056
H -3.203 0.615 -2.116
H -0.834 1.813 4.663
H -1.250 -1.713 5.029
O 1.553 -1.683 1.435
H -2.459 1.968 3.992
H -1.001 -1.081 2.331
H 2.801 -1.031 -3.582
C -0.312 -0.283 2.609
H 0.850 -1.505 3.972
O -1.996 0.107 4.618
H 3.108 -0.713 -0.678
S 1.020 -0.346 1.415
C 0.276 -0.580 3.985
H -0.533 -0.405 5.986
C -0.016 -0.124 -3.385
H 0.284 -0.043 -4.432
H 0.322 1.819 -2.502
C -0.687 -1.232 -0.537
H -0.788 -1.912 0.309
C 0.210 -0.046 -0.161
H -0.324 1.868 2.363
H -1.701 1.251 -1.517
H -2.658 -0.521 -0.092
C -2.152 0.362 -1.966
H -1.837 1.078 1.899
C 2.969 -0.258 -2.832
H 1.937 -1.683 -1.530
C -1.025 1.074 2.627
C -1.583 1.325 4.031
C -2.088 -0.801 -0.982
C -1.528 0.123 -3.337